**Proton affinities (computed, gas phase, 298.15 K, from a machine-learned potential, ±0.5 kcal/mol)**

CN(C)C1CCCC1C(=O)OO

ion formed: atom, proton affinity (kcal/mol)
- C[NH+](C)C1CCCC1C(=O)OO: N, 230.4

OCCC#CCF

- [OH2+]CCC#CCF: O, 189.2